Distorted molecules: calculated positions (Å) and forces (eV/Å, ±0.009); atoms in the order of the SMILES, hydrogens last

NCC1C=CCC=C1

Energy above the relaxed shape: 0.557 eV

atom x y z Fx Fy Fz
N1 0.927 1.440 1.473 -8.002 -0.163 6.485
C2 0.499 0.075 1.920 1.097 0.563 -0.803
C3 -0.061 -0.799 0.774 -0.016 -0.040 0.106
C4 -1.346 -0.225 0.260 -0.028 0.012 -0.022
C5 -1.514 0.236 -0.980 0.003 -0.007 0.026
C6 -0.446 0.189 -2.027 0.027 -0.004 0.002
C7 0.798 -0.501 -1.555 -0.005 -0.010 -0.019
C8 0.957 -0.957 -0.313 0.007 -0.026 -0.006
H9 0.033 1.903 1.166 1.747 -0.376 0.099
H10 1.545 1.434 0.831 5.175 -0.280 -5.801
H11 -0.237 0.108 2.725 0.088 0.441 -0.096
H12 1.391 -0.406 2.325 -0.047 -0.124 0.044
H13 -0.264 -1.783 1.215 -0.017 0.003 -0.015
H14 -2.168 -0.165 0.965 0.003 -0.001 -0.009
H15 -2.470 0.656 -1.267 -0.013 0.002 -0.004
H16 -0.203 1.204 -2.358 -0.004 0.000 0.005
H17 -0.828 -0.315 -2.921 0.000 0.002 -0.001
H18 1.592 -0.639 -2.279 -0.009 0.003 0.008
H19 1.883 -1.453 -0.043 -0.006 0.006 -0.001

CC(=O)C/C=C\[C@H](C=O)c1ccco1

Energy above the relaxed shape: 0.341 eV

atom x y z Fx Fy Fz
C1 -0.029 3.159 0.073 -0.104 1.382 -0.059
C2 0.878 2.120 -0.392 2.474 -2.184 0.314
O3 1.782 1.626 0.307 -1.531 1.074 -0.798
C4 0.691 1.574 -1.793 0.464 0.216 -0.909
C5 -0.564 0.772 -1.922 -0.140 -1.504 0.845
C6 -0.750 -0.470 -1.423 0.864 0.742 0.640
C7 0.295 -1.213 -0.594 0.204 -0.003 -1.131
C8 0.531 -2.613 -1.198 1.289 0.660 1.755
O9 0.049 -2.981 -2.214 -0.664 -0.642 -1.314
C10 -0.090 -1.362 0.828 0.569 0.958 -0.057
C11 0.438 -0.810 1.951 -2.417 -2.035 1.095
C12 -0.412 -1.353 3.048 1.322 0.886 -0.623
C13 -1.324 -2.128 2.431 -0.207 0.215 0.628
O14 -1.181 -2.125 1.093 0.301 -0.193 -0.350
H15 -1.047 2.885 -0.097 -0.729 -0.296 -0.174
H16 0.129 4.102 -0.482 0.054 -0.423 0.167
H17 0.120 3.338 1.115 0.108 0.157 0.640
H18 0.630 2.412 -2.501 0.041 -0.109 0.193
H19 1.571 0.973 -2.096 -0.410 0.380 0.441
H20 -1.409 1.208 -2.387 -0.589 0.526 -0.514
H21 -1.710 -0.951 -1.484 -0.158 -0.067 -0.240
H22 1.276 -0.672 -0.632 -0.739 -0.463 0.169
H23 1.250 -3.253 -0.600 -0.524 0.322 -0.350
H24 1.264 -0.188 2.038 1.172 0.935 -0.015
H25 -0.289 -1.158 4.115 -0.185 -0.190 -0.558
H26 -2.132 -2.701 2.803 -0.466 -0.346 0.204

COC[C@H]1O[C@H]1SC

Energy above the relaxed shape: 7.564 eV

atom x y z Fx Fy Fz
C1 -0.825 1.721 -2.123 -11.214 -0.645 -0.261
O2 -0.914 0.434 -2.511 -0.171 -7.572 1.758
C3 -0.848 -0.584 -1.318 1.187 8.346 2.563
C4 0.659 -0.630 -0.695 -10.837 3.861 -12.959
O5 0.936 0.571 0.105 0.766 1.130 0.352
C6 1.018 -0.717 0.466 3.309 -6.507 14.585
S7 -0.282 -1.404 1.726 2.726 0.850 -0.931
C8 0.758 -0.864 3.107 -13.543 7.066 -0.054
H9 -1.818 1.964 -1.297 3.285 -0.179 -1.906
H10 0.060 1.804 -1.883 8.395 2.795 3.144
H11 -1.149 1.997 -3.086 0.092 2.792 -0.821
H12 -1.651 -0.035 -0.583 2.226 -1.534 -1.168
H13 -1.182 -1.481 -1.499 -1.714 -4.676 -2.016
H14 1.248 -0.567 -1.467 3.542 -0.714 -4.067
H15 1.911 -1.437 0.556 -0.305 2.073 1.008
H16 1.508 -1.259 3.418 9.290 -4.734 2.553
H17 0.667 0.354 3.181 0.892 -3.088 -0.331
H18 -0.077 -1.147 3.960 2.074 0.735 -1.450

COOc1ncccc1C(N)=O

Energy above the relaxed shape: 0.304 eV

atom x y z Fx Fy Fz
C1 -0.654 -2.353 2.104 0.028 0.003 0.007
O2 -1.417 -1.713 1.093 -0.034 0.018 0.009
O3 -0.906 -0.370 0.982 -0.018 -0.051 0.034
C4 -0.047 -0.248 -0.084 0.396 -0.232 -0.406
N5 0.561 -1.329 -0.520 0.929 -0.702 -0.888
C6 1.463 -1.259 -1.559 -3.164 6.167 2.286
C7 1.721 0.035 -2.111 0.273 -1.837 0.071
C8 1.073 1.161 -1.623 -0.045 -0.326 0.122
C9 0.150 1.048 -0.591 -0.007 0.063 -0.015
C10 -0.525 2.324 -0.162 -0.008 0.039 0.010
N11 -1.521 2.239 0.746 0.028 -0.008 -0.026
O12 -0.173 3.388 -0.644 0.000 -0.031 0.003
H13 0.382 -2.459 1.793 -0.003 -0.003 -0.003
H14 -0.729 -1.807 3.044 -0.002 -0.006 -0.003
H15 -1.120 -3.331 2.202 -0.007 0.007 0.000
H16 1.897 -2.096 -1.875 1.591 -3.237 -1.121
H17 2.431 0.102 -2.921 0.027 0.166 -0.060
H18 1.247 2.148 -2.027 0.029 -0.031 -0.028
H19 -1.979 3.094 1.000 -0.009 0.008 0.001
H20 -1.815 1.359 1.126 -0.006 -0.006 0.007

C=C(C)COC(=S)CNC(C)=O

Energy above the relaxed shape: 1.200 eV

atom x y z Fx Fy Fz
C1 1.711 -2.919 2.775 1.642 0.011 1.015
C2 1.864 -1.722 2.203 -0.465 0.563 -0.110
C3 3.110 -1.199 1.600 0.806 0.179 0.981
C4 0.716 -0.760 2.168 0.106 -0.630 -2.369
O5 0.380 -0.486 0.748 3.307 -1.954 0.090
C6 -0.481 0.359 0.356 -2.001 -0.276 1.687
S7 -1.511 1.068 1.410 -0.277 0.861 0.111
C8 -0.583 0.332 -1.100 -0.126 2.510 -0.211
N9 -1.596 1.211 -1.513 -3.140 2.951 -2.857
C10 -1.794 1.534 -2.876 1.750 -2.012 -0.610
C11 -2.943 2.471 -3.292 -0.417 -0.775 1.010
O12 -1.073 0.993 -3.765 -1.615 1.324 2.176
H13 2.667 -3.505 3.022 -1.895 0.509 -0.581
H14 0.751 -3.125 3.247 0.354 -0.472 -0.155
H15 3.917 -1.900 1.635 0.477 -0.533 0.327
H16 2.985 -1.000 0.586 -0.546 0.311 -1.913
H17 3.479 -0.246 1.998 -0.335 -0.241 0.377
H18 0.959 0.179 2.565 0.198 1.209 0.955
H19 -0.185 -1.163 2.505 -1.236 -0.519 1.296
H20 -0.794 -0.593 -1.512 0.113 -2.189 -0.397
H21 0.310 0.744 -1.500 1.308 -0.252 -0.442
H22 -2.171 1.769 -0.869 0.768 -0.857 -0.072
H23 -2.512 3.227 -3.937 -0.044 0.143 0.020
H24 -3.469 2.941 -2.404 0.553 -0.556 -1.148
H25 -3.661 1.858 -3.913 0.719 0.696 0.814

OCCC[C@H](O)[C@H](O)Cc1ccccc1

Energy above the relaxed shape: 0.510 eV

atom x y z Fx Fy Fz
O1 4.277 1.497 0.116 -0.105 -1.595 0.248
C2 3.427 0.660 0.976 1.307 -0.176 -0.191
C3 2.818 -0.539 0.220 0.439 1.653 -0.577
C4 2.021 -1.442 1.097 -1.990 -0.647 -0.153
C5 0.845 -0.776 1.810 -0.247 1.454 -0.351
O6 0.144 -1.765 2.492 -1.213 -0.160 1.147
C7 -0.151 -0.019 0.896 1.492 0.302 -0.254
O8 -1.120 0.514 1.776 -0.409 -0.176 -0.104
C9 -0.748 -0.907 -0.204 0.610 0.732 0.059
C10 -1.710 -0.093 -1.005 -2.876 -0.938 0.452
C11 -1.321 0.758 -2.005 -0.602 0.683 -0.334
C12 -2.287 1.529 -2.703 1.178 -0.511 0.095
C13 -3.612 1.425 -2.450 -1.164 -1.137 1.466
C14 -4.066 0.518 -1.440 0.678 0.739 -0.588
C15 -3.162 -0.228 -0.728 2.963 1.059 -1.303
H16 4.963 0.888 -0.244 -0.823 0.824 0.418
H17 4.047 0.285 1.825 -0.461 0.265 -0.431
H18 2.663 1.323 1.378 0.062 0.005 -0.136
H19 3.627 -1.121 -0.224 0.028 0.143 -0.152
H20 2.220 -0.070 -0.603 0.355 -0.738 0.497
H21 1.596 -2.286 0.508 0.279 0.506 0.275
H22 2.581 -1.908 1.882 0.733 -0.182 0.362
H23 1.208 0.017 2.514 -0.060 -0.626 -0.275
H24 -0.644 -1.335 2.916 1.155 -0.516 -0.661
H25 0.391 0.846 0.431 -0.313 -0.661 0.101
H26 -1.829 0.855 1.219 -0.048 0.053 0.201
H27 -1.178 -1.786 0.266 -0.196 -0.059 -0.130
H28 0.068 -1.207 -0.870 -0.038 -0.140 0.204
H29 -0.282 0.878 -2.260 0.212 -0.046 -0.018
H30 -1.969 2.172 -3.484 0.360 0.499 -0.471
H31 -4.346 2.004 -2.966 -0.163 0.278 -0.339
H32 -5.107 0.455 -1.223 -0.576 -0.111 0.049
H33 -3.426 -0.921 0.013 -0.568 -0.775 0.894